**Computed conformers (isolated molecules, atoms numbered as in the SMILES, hydrogens last, from a machine-learned potential, ±0.4 kJ/mol)**

OB(O)C1C=CNC=C1

conformer	shape	energy above the lowest (kJ/mol)
1	H10-O1-B2-O3 -180°; O1-B2-O3-H11 2°; O1-B2-C4-C5 20°	0.00
2	H10-O1-B2-O3 179°; O1-B2-O3-H11 -1°; O1-B2-C4-C5 96°	4.29
3	H10-O1-B2-O3 180°; O1-B2-O3-H11 -179°; O1-B2-C4-C5 22°	9.93

N[C@](O)(CO)CC(=O)O

conformer	shape	energy above the lowest (kJ/mol)
1	H10-N1-C2-O3 55°; N1-C2-O3-H12 67°; N1-C2-C4-O5 177°; C2-C4-O5-H15 -52°; N1-C2-C6-C7 -68°; hydrogen bond O3-H···O8 2.06 Å	0.00
2	H10-N1-C2-O3 -166°; N1-C2-O3-H12 -76°; N1-C2-C4-O5 61°; C2-C4-O5-H15 -54°; N1-C2-C6-C7 57°; hydrogen bond N1-H···O8 2.22 Å; hydrogen bond O3-H···O5 2.21 Å; hydrogen bond O5-H···N1 2.28 Å	7.60
3	H10-N1-C2-O3 178°; N1-C2-O3-H12 67°; N1-C2-C4-O5 60°; C2-C4-O5-H15 56°; N1-C2-C6-C7 -57°; hydrogen bond O3-H···O8 2.01 Å	10.63
4	H10-N1-C2-O3 -43°; N1-C2-O3-H12 163°; N1-C2-C4-O5 59°; C2-C4-O5-H15 57°; N1-C2-C6-C7 62°; hydrogen bond O9-H···N1 1.81 Å	12.94
5	H10-N1-C2-O3 177°; N1-C2-O3-H12 -39°; N1-C2-C4-O5 175°; C2-C4-O5-H15 -53°; N1-C2-C6-C7 59°	13.63